# Computed bond dissociation enthalpy by substituent (isolated molecules, 298.15 K, machine-learned potential, ±0.02 eV)

| substituent | molecule | product | bond dissociation enthalpy (eV) |
| --- | --- | --- | --- |
| hydroxy | CC(C)(C)N1CCN(O)CC1 | CC(C)(C)N1[CH]CN(O)CC1 + [H] | 3.990 |
| ethyl | CCN1CCN(C(C)(C)C)CC1 | CCN1C[CH]N(C(C)(C)C)CC1 + [H] | 3.994 |
| tert-butyl | CC(C)(C)N1CCN(C(C)(C)C)CC1 | CC(C)(C)N1[CH]CN(C(C)(C)C)CC1 + [H] | 4.000 |
| vinyl | C=CN1CCN(C(C)(C)C)CC1 | C=CN1C[CH]N(C(C)(C)C)CC1 + [H] | 4.012 |
| methylsulfonyl | CC(C)(C)N1CCN(S(C)(=O)=O)CC1 | CC(C)(C)N1[CH]CN(S(C)(=O)=O)CC1 + [H] | 4.018 |
| carbamoyl | CC(C)(C)N1CCN(C(N)=O)CC1 | CC(C)(C)N1[CH]CN(C(N)=O)CC1 + [H] | 4.025 |
| phenyl | CC(C)(C)N1CCN(c2ccccc2)CC1 | CC(C)(C)N1[CH]CN(c2ccccc2)CC1 + [H] | 4.102 |
| nitro | CC(C)(C)N1CCN([N+](=O)[O-])CC1 | CC(C)(C)N1[CH]CN([N+](=O)[O-])CC1 + [H] | 4.108 |